Computed reaction enthalpies from bond strengths (isolated molecules, 298.15 K, bond dissociation enthalpies in kJ/mol, from a machine-learned potential, ±3 kJ/mol)

FC(F)(F)c1ncc(-c2ccccc2)cn1 + N → Nc1ncc(-c2ccccc2)cn1 + FC(F)F: ΔH -29.2 kJ/mol
  broken: C-C in FC(F)(F)c1ncc(-c2ccccc2)cn1 434.7, N-H in N 448.6
  formed: C-N in Nc1ncc(-c2ccccc2)cn1 466.4, C-H in FC(F)F 446.1

C=Cc1cccc(CC(=O)O)c1 + CCl → C=C(C)c1cccc(CC(=O)O)c1 + Cl: ΔH -41.1 kJ/mol
  broken: C-H in C=Cc1cccc(CC(=O)O)c1 432.0, C-Cl in CCl 349.7
  formed: C-C in C=C(C)c1cccc(CC(=O)O)c1 391.7, H-Cl in Cl 431.1